## Electron affinities of radicals (calculated, isolated molecules, 298.15 K, from a machine-learned potential, ±0.5 kcal/mol)

| radical | anion | electron affinity (kcal/mol) |
| --- | --- | --- |
| [CH2]C(=O)C(=C=O)CO | [CH2-]C(=O)C(=C=O)CO | 56.6 |
| CC(=O)C(=C=O)C[O] | CC(=O)C(=C=O)C[O-] | 62.0 |
| [CH2]C(=O)CC(F)=C=O | [CH2-]C(=O)CC(F)=C=O | 51.0 |
| CC(=O)[CH]C(F)=C=O | CC(=O)[CH-]C(F)=C=O | 53.6 |
| [CH2]C(=O)CCC=C=O | [CH2-]C(=O)CCC=C=O | 47.9 |
| CC(=O)[CH]CC=C=O | CC(=O)[CH-]CC=C=O | 47.2 |
| [CH2]C(=O)NC(C)=C=O | [CH2-]C(=O)NC(C)=C=O | 42.2 |
| [CH2]C(=O)NCC(S)=C=O | [CH2-]C(=O)NCC(S)=C=O | 43.2 |
| CC(=O)NCC([S])=C=O | CC(=O)NCC([S-])=C=O | 52.8 |
| [CH2]C(=O)OC(=C=O)CO | [CH2-]C(=O)OC(=C=O)CO | 59.3 |
| CC(=O)OC(=C=O)C[O] | CC(=O)OC(=C=O)C[O-] | 63.9 |
| [CH2]C(=O)OC(C)=C=O | [CH2-]C(=O)OC(C)=C=O | 49.1 |
| [CH2]C(=O)OCC=C=O | [CH2-]C(=O)OCC=C=O | 45.0 |